Calculated electron affinities of radicals (gas phase, 298.15 K, machine-learned potential, ±0.6 kcal/mol)

{"radical": "CP(C)C1(C=O)CN(B([O])O)CC1C=O", "anion": "CP(C)C1(C=O)CN(B([O-])O)CC1C=O", "electron_affinity_kcal_per_mol": 81.5}
{"radical": "CP(C)C1(C=O)CN(B(O)O)C[C]1C=O", "anion": "CP(C)C1(C=O)CN(B(O)O)C[C-]1C=O", "electron_affinity_kcal_per_mol": 51.0}
{"radical": "[NH]C(=O)c1cnccc1C(F)(F)F", "anion": "[NH-]C(=O)c1cnccc1C(F)(F)F", "electron_affinity_kcal_per_mol": 80.1}